## Bonds broken and formed, computed (isolated molecules, 298.15 K, bond dissociation enthalpies in kJ/mol, machine-learned potential, ±2 kJ/mol)

C=CC1CCSCC1 + chlorine, ClCl → hydrogen chloride, Cl + C=CC1CCSCC1Cl; broken H-C in C=CC1CCSCC1 412.7, Cl-Cl in chlorine, ClCl 242.0; formed H-Cl in hydrogen chloride, Cl 431.1, C-Cl in C=CC1CCSCC1Cl 353.8; ΔH 654.7 - 784.9 = -130.2 kJ/mol

C=CC1CNCO1 + hydrogen fluoride, F → C=CF + C1COCN1; broken C-C in C=CC1CNCO1 405.8, F-H in hydrogen fluoride, F 570.3; formed C-F in C=CF 519.4, C-H in C1COCN1 393.8; ΔH 976.1 - 913.2 = 62.9 kJ/mol